**Computed electron affinities of radicals (gas phase, 298.15 K, from a machine-learned potential, ±3 kJ/mol)**

radical: anion; electron affinity (kJ/mol)
- COC(=O)C1[C](c2ccc(C)cc2)C(=O)NC1=O: COC(=O)C1C(=O)NC(=O)[C-]1c1ccc(C)cc1; 237
- COC(=O)[C]1C(=O)NC(=O)C1c1ccc(C)cc1: COC(=O)[C-]1C(=O)NC(=O)C1c1ccc(C)cc1; 301
- COC(=O)C1C(=O)[N]C(=O)C1c1ccc(C)cc1: COC(=O)C1C(=O)[N-]C(=O)C1c1ccc(C)cc1; 422